Calculated enthalpies of isomers of C11H10 (gas phase, 298.15 K, from a machine-learned potential, ±0.5 kcal/mol):

isomer	relative enthalpy (kcal/mol)
C#CCc1cccc(C=C)c1	61.7
C#C/C=C\Cc1ccccc1	60.2
C#Cc1cccc(/C=C/C)c1	56.5
C#C/C=C/c1ccc(C)cc1	55.9
CC#C/C=C/c1ccccc1	54.0
1-methylnaphthalene, Cc1cccc2ccccc12	0.0